Conformers (calculated, gas phase, atoms numbered as in the SMILES, hydrogens last, machine-learned potential, ±0.004 eV):

**O=S(=O)(N[C@H]1CCCC[C@@H]2NCN[C@H]21)c1ccc2c(c1)CNCC2**

{"conformer": "1", "shape": "O1-S2-N4-C5 154°; S2-N4-C5-C6 67°; O1-S2-C15-C16 -131°; hydrogen bond N4-H···N13 2.12 Å", "relative_energy_ev": 0.000}
{"conformer": "2", "shape": "O1-S2-N4-C5 -173°; S2-N4-C5-C6 113°; O1-S2-C15-C16 32°", "relative_energy_ev": 0.014}
{"conformer": "3", "shape": "O1-S2-N4-C5 54°; S2-N4-C5-C6 113°; O1-S2-C15-C16 -18°; hydrogen bond N13-H···O1 2.29 Å", "relative_energy_ev": 0.033}
{"conformer": "4", "shape": "O1-S2-N4-C5 -62°; S2-N4-C5-C6 69°; O1-S2-C15-C16 16°; hydrogen bond N4-H···N13 2.18 Å", "relative_energy_ev": 0.038}
{"conformer": "5", "shape": "O1-S2-N4-C5 -162°; S2-N4-C5-C6 103°; O1-S2-C15-C16 -32°", "relative_energy_ev": 0.043}

**COC(=O)/C=C\C(=O)Cc1ccco1**

{"conformer": "1", "shape": "C1-O2-C3-O4 0°; O2-C3-C5-C6 -173°; C5-C6-C7-O8 -116°; C6-C7-C9-C10 11°; C7-C9-C10-C11 -112°", "relative_energy_ev": 0.000}
{"conformer": "2", "shape": "C1-O2-C3-O4 0°; O2-C3-C5-C6 -178°; C5-C6-C7-O8 103°; C6-C7-C9-C10 -70°; C7-C9-C10-C11 -103°", "relative_energy_ev": 0.046}
{"conformer": "3", "shape": "C1-O2-C3-O4 6°; O2-C3-C5-C6 19°; C5-C6-C7-O8 -115°; C6-C7-C9-C10 8°; C7-C9-C10-C11 92°", "relative_energy_ev": 0.063}
{"conformer": "4", "shape": "C1-O2-C3-O4 3°; O2-C3-C5-C6 18°; C5-C6-C7-O8 -122°; C6-C7-C9-C10 -140°; C7-C9-C10-C11 -30°", "relative_energy_ev": 0.082}